# Calculated reaction enthalpies from bond strengths (gas phase, 298.15 K, bond dissociation enthalpies in kcal/mol, ±0.5 kcal/mol)

C#CCC=O + hydrogen fluoride (F) → C#CCC(=O)F + hydrogen ([H][H])
Broken: C-H in C#CCC=O 90.2, F-H in hydrogen fluoride (F) 136.3
Formed: C-F in C#CCC(=O)F 120.7, H-H in hydrogen ([H][H]) 104.1
ΔH = 226.5 - 224.8 = 1.7 kcal/mol

C#CCCC#CCC=C + hydrogen fluoride (F) → C=CCC#CCCF + acetylene (C#C)
Broken: C-C in C#CCCC#CCC=C 125.8, F-H in hydrogen fluoride (F) 136.3
Formed: C-F in C=CCC#CCCF 113.6, C-H in acetylene (C#C) 133.2
ΔH = 262.1 - 246.8 = 15.3 kcal/mol